# Conformers (calculated, gas phase, atoms numbered as in the SMILES, hydrogens last, from a machine-learned potential, ±0.4 kJ/mol)

## COc1ccc(SC)[nH]1

conformer  shape                              energy above the lowest (kJ/mol)
1          C1-O2-C3-C4 1°; C5-C6-S7-C8 -95°   0.00
2          C1-O2-C3-C4 0°; C5-C6-S7-C8 1°     11.49
3          C1-O2-C3-C4 -179°; C5-C6-S7-C8 0°  28.51

## COc1ccc([N+](=O)[O-])[nH]1

conformer  shape                                energy above the lowest (kJ/mol)
1          C1-O2-C3-C4 0°; C5-C6-N7-O8 0°       0.00
2          C1-O2-C3-C4 180°; C5-C6-N7-O8 -180°  11.15

## CP(C)c1ccc(C(C)(C)C)[nH]1

conformer  shape                              energy above the lowest (kJ/mol)
1          C1-P2-C4-C5 51°; C6-C7-C8-C9 0°    0.00
2          C1-P2-C4-C5 -46°; C6-C7-C8-C9 -2°  0.08
3          C1-P2-C4-C5 129°; C6-C7-C8-C9 -1°  1.78

## CP(C)c1ccc([Si](C)(C)C)[nH]1

conformer  shape                               energy above the lowest (kJ/mol)
1          C1-P2-C4-C5 50°; C6-C7-Si8-C9 117°  0.00
2          C1-P2-C4-C5 48°; C6-C7-Si8-C9 -24°  0.14
3          C1-P2-C4-C5 126°; C6-C7-Si8-C9 -5°  2.77

## CS(=O)(=O)c1ccc(-c2ccc(F)cc2)[nH]1

conformer  shape                                energy above the lowest (kJ/mol)
1          C1-S2-C5-C6 -83°; C7-C8-C9-C10 -27°  0.00
2          C1-S2-C5-C6 80°; C7-C8-C9-C10 150°   0.27

## CS(=O)(=O)c1ccc(CF)[nH]1

conformer  shape                                energy above the lowest (kJ/mol)
1          C1-S2-C5-C6 81°; C7-C8-C9-F10 -115°  0.00
2          C1-S2-C5-C6 81°; C7-C8-C9-F10 111°   1.59